**Enthalpies of isomers of C17H15N (computed, gas phase, 298.15 K, from a machine-learned potential, ±1.2 kJ/mol)**

| isomer | enthalpy above the lowest of these (kJ/mol) |
| --- | --- |
| N#CC/C=C\c1cccc(Cc2ccccc2)c1 | 1 |
| N#CC/C=C/c1cccc(Cc2ccccc2)c1 | 0 |